Bonds broken and formed, computed (isolated molecules, 298.15 K, bond dissociation enthalpies in kJ/mol, from a machine-learned potential, ±2 kJ/mol):

CC(=O)Nc1cc(C(C)C)n[nH]1 + C (methane) → CC(C)=O (acetone) + CC(C)c1cc(N)[nH]n1; broken C-N in CC(=O)Nc1cc(C(C)C)n[nH]1 333.8, C-H in C (methane) 438.0; formed C-C in CC(C)=O (acetone) 352.2, N-H in CC(C)c1cc(N)[nH]n1 350.3; ΔH 771.8 - 702.5 = 69.3 kJ/mol